## Calculated effects of one substituent (gas phase, 298.15 K, ±2 kJ/mol)

### Bond dissociation enthalpy

substituent: molecule, product, bond dissociation enthalpy (kJ/mol)
- propynyl: CC#CCCCl, [CH2]C#CC + [CH2]Cl, 322.7
- ethynyl: C#CCCCl, C#C[CH2] + [CH2]Cl, 323.2
- acetamido: CC(=O)NCCCl, [CH2]NC(C)=O + [CH2]Cl, 349.0
- carboxy: O=C(O)CCCl, [CH2]C(=O)O + [CH2]Cl, 353.1
- tert-butyl: CC(C)(C)CCCl, [CH2]C(C)(C)C + [CH2]Cl, 369.0
- ethyl: CCCCCl, [CH2]CC + [CH2]Cl, 370.8
- benzyl: ClCCCc1ccccc1, [CH2]Cl + [CH2]Cc1ccccc1, 376.9
- trifluoromethyl: FC(F)(F)CCCl, [CH2]C(F)(F)F + [CH2]Cl, 377.8

- vinyl: C=Cc1cccc(C(=O)NCC(N)=O)c1, C=Cc1cccc(C(=O)[N]CC(N)=O)c1 + [H], 447.7
- ethyl: CCc1cccc(C(=O)NCC(N)=O)c1, CCc1cccc(C(=O)[N]CC(N)=O)c1 + [H], 447.8
- dimethylamino: CN(C)c1cccc(C(=O)NCC(N)=O)c1, CN(C)c1cccc(C(=O)[N]CC(N)=O)c1 + [H], 448.0
- bromo: NC(=O)CNC(=O)c1cccc(Br)c1, NC(=O)C[N]C(=O)c1cccc(Br)c1 + [H], 448.3
- carbamoyl: NC(=O)CNC(=O)c1cccc(C(N)=O)c1, NC(=O)C[N]C(=O)c1cccc(C(N)=O)c1 + [H], 449.0
- acetyl: CC(=O)c1cccc(C(=O)NCC(N)=O)c1, CC(=O)c1cccc(C(=O)[N]CC(N)=O)c1 + [H], 449.0
- acetoxy: CC(=O)Oc1cccc(C(=O)NCC(N)=O)c1, CC(=O)Oc1cccc(C(=O)[N]CC(N)=O)c1 + [H], 449.8
- nitro: NC(=O)CNC(=O)c1cccc([N+](=O)[O-])c1, NC(=O)C[N]C(=O)c1cccc([N+](=O)[O-])c1 + [H], 450.1

### Proton affinity

substituent: molecule, product, proton affinity (kJ/mol)
- nitro: O=[N+]([O-])N1CCN(C2CC2)CC1, O=[N+]([O-])[NH+]1CCN(C2CC2)CC1, 834.5
- fluoro: FN1CCN(C2CC2)CC1, F[NH+]1CCN(C2CC2)CC1, 882.1
- mercapto: SN1CCN(C2CC2)CC1, S[NH+]1CCN(C2CC2)CC1, 908.0
- amino: NN1CCN(C2CC2)CC1, N[NH+]1CCN(C2CC2)CC1, 945.5
- phenyl: c1ccc(N2CCN(C3CC3)CC2)cc1, c1ccc([NH+]2CCN(C3CC3)CC2)cc1, 962.2
- ethyl: CCN1CCN(C2CC2)CC1, CC[NH+]1CCN(C2CC2)CC1, 977.1
- isopropyl: CC(C)N1CCN(C2CC2)CC1, CC(C)[NH+]1CCN(C2CC2)CC1, 986.4
- tert-butyl: CC(C)(C)N1CCN(C2CC2)CC1, CC(C)(C)[NH+]1CCN(C2CC2)CC1, 993.8